Effects of one substituent (computed, gas phase, 298.15 K, from a machine-learned potential, ±0.5 kcal/mol)

Bond dissociation enthalpy:

substituent,molecule,product,bond dissociation enthalpy (kcal/mol)
phosphono,NCOC(=O)CP(=O)(O)O,NC[O] + O=[C]CP(=O)(O)O,102.3
azidocarbonyl,[N-]=[N+]=NC(=O)CC(=O)OCN,[N-]=[N+]=NC(=O)C[C]=O + NC[O],100.8
aminomethyl,NCCC(=O)OCN,NCC[C]=O + NC[O],100.5
cyano,N#CCC(=O)OCN,N#CC[C]=O + NC[O],100.7
mercapto,NCOC(=O)CS,NC[O] + O=[C]CS,98.5
bromo,NCOC(=O)CBr,NC[O] + O=[C]CBr,97.2
H,CC(=O)OCN,C[C]=O + NC[O],99.0
formyl,NCOC(=O)CC=O,NC[O] + O=[C]CC=O,99.6
nitro,NCOC(=O)C[N+](=O)[O-],NC[O] + O=[C]C[N+](=O)[O-],100.3
methoxy,COCC(=O)OCN,COC[C]=O + NC[O],98.2
acetyl,CC(=O)CC(=O)OCN,CC(=O)C[C]=O + NC[O],99.1
carbamoyl,NCOC(=O)CC(N)=O,NC[O] + NC(=O)C[C]=O,100.8
phenyl,NCOC(=O)Cc1ccccc1,NC[O] + O=[C]Cc1ccccc1,99.2
chloro,NCOC(=O)CCl,NC[O] + O=[C]CCl,97.7
hydroxymethyl,NCOC(=O)CCO,NC[O] + O=[C]CCO,100.5
isopropyl,CC(C)CC(=O)OCN,CC(C)C[C]=O + NC[O],99.2
acetamido,CC(=O)NCC(=O)OCN,CC(=O)NC[C]=O + NC[O],101.1
hydroperoxy,NCOC(=O)COO,NC[O] + O=[C]COO,100.2
cyclopropyl,NCOC(=O)CC1CC1,NC[O] + O=[C]CC1CC1,99.0
methyl,CCC(=O)OCN,CC[C]=O + NC[O],99.1
acetoxy,CC(=O)OCC(=O)OCN,CC(=O)OC[C]=O + NC[O],99.7
tert-butyl,CC(C)(C)CC(=O)OCN,CC(C)(C)C[C]=O + NC[O],98.4
ethyl,CCCC(=O)OCN,CCC[C]=O + NC[O],99.2
methoxycarbonyl,COC(=O)CC(=O)OCN,COC(=O)C[C]=O + NC[O],99.5
nitroamino,NCOC(=O)CN[N+](=O)[O-],NC[O] + O=[C]CN[N+](=O)[O-],101.1
benzyl,NCOC(=O)CCc1ccccc1,NC[O] + O=[C]CCc1ccccc1,101.2
vinyl,C=CCC(=O)OCN,C=CC[C]=O + NC[O],100.5
ethynyl,C#CCC(=O)OCN,C#CC[C]=O + NC[O],99.0
hydroxy,NCOC(=O)CO,NC[O] + O=[C]CO,101.0
methylsulfonyl,CS(=O)(=O)CC(=O)OCN,CS(=O)(=O)C[C]=O + NC[O],101.7
methylthio,CSCC(=O)OCN,CSC[C]=O + NC[O],98.8
carboxy,NCOC(=O)CC(=O)O,NC[O] + O=[C]CC(=O)O,100.6
trifluoromethyl,NCOC(=O)CC(F)(F)F,NC[O] + O=[C]CC(F)(F)F,100.6
amino,NCOC(=O)CN,NC[O] + NC[C]=O,98.7
dimethylamino,CN(C)CC(=O)OCN,CN(C)C[C]=O + NC[O],97.1
fluoro,NCOC(=O)CF,NC[O] + O=[C]CF,98.9

substituent,molecule,product,bond dissociation enthalpy (kcal/mol)
methylsulfonyl,CS(=O)(=O)c1cccc(S(=O)(=O)NCO)c1,CS(=O)(=O)c1cccc(S(=O)(=O)[N]CO)c1 + [H],106.0
fluoro,O=S(=O)(NCO)c1cccc(F)c1,O=S(=O)([N]CO)c1cccc(F)c1 + [H],105.3
hydroxymethyl,O=S(=O)(NCO)c1cccc(CO)c1,O=S(=O)([N]CO)c1cccc(CO)c1 + [H],105.1
methoxy,COc1cccc(S(=O)(=O)NCO)c1,COc1cccc(S(=O)(=O)[N]CO)c1 + [H],105.9
acetyl,CC(=O)c1cccc(S(=O)(=O)NCO)c1,CC(=O)c1cccc(S(=O)(=O)[N]CO)c1 + [H],106.0
bromo,O=S(=O)(NCO)c1cccc(Br)c1,O=S(=O)([N]CO)c1cccc(Br)c1 + [H],105.3
carboxy,O=C(O)c1cccc(S(=O)(=O)NCO)c1,O=C(O)c1cccc(S(=O)(=O)[N]CO)c1 + [H],107.0
ethynyl,C#Cc1cccc(S(=O)(=O)NCO)c1,C#Cc1cccc(S(=O)(=O)[N]CO)c1 + [H],105.3
acetoxy,CC(=O)Oc1cccc(S(=O)(=O)NCO)c1,CC(=O)Oc1cccc(S(=O)(=O)[N]CO)c1 + [H],105.2
cyano,N#Cc1cccc(S(=O)(=O)NCO)c1,N#Cc1cccc(S(=O)(=O)[N]CO)c1 + [H],105.3
methylthio,CSc1cccc(S(=O)(=O)NCO)c1,CSc1cccc(S(=O)(=O)[N]CO)c1 + [H],105.6
formyl,O=Cc1cccc(S(=O)(=O)NCO)c1,O=Cc1cccc(S(=O)(=O)[N]CO)c1 + [H],105.3
dimethylamino,CN(C)c1cccc(S(=O)(=O)NCO)c1,CN(C)c1cccc(S(=O)(=O)[N]CO)c1 + [H],105.1
cyclopropyl,O=S(=O)(NCO)c1cccc(C2CC2)c1,O=S(=O)([N]CO)c1cccc(C2CC2)c1 + [H],106.0
chloro,O=S(=O)(NCO)c1cccc(Cl)c1,O=S(=O)([N]CO)c1cccc(Cl)c1 + [H],105.3
methyl,Cc1cccc(S(=O)(=O)NCO)c1,Cc1cccc(S(=O)(=O)[N]CO)c1 + [H],105.1
nitro,O=[N+]([O-])c1cccc(S(=O)(=O)NCO)c1,O=[N+]([O-])c1cccc(S(=O)(=O)[N]CO)c1 + [H],105.4
acetamido,CC(=O)Nc1cccc(S(=O)(=O)NCO)c1,CC(=O)Nc1cccc(S(=O)(=O)[N]CO)c1 + [H],105.1
methoxycarbonyl,COC(=O)c1cccc(S(=O)(=O)NCO)c1,COC(=O)c1cccc(S(=O)(=O)[N]CO)c1 + [H],105.3
ethyl,CCc1cccc(S(=O)(=O)NCO)c1,CCc1cccc(S(=O)(=O)[N]CO)c1 + [H],105.2
hydroxy,O=S(=O)(NCO)c1cccc(O)c1,O=S(=O)([N]CO)c1cccc(O)c1 + [H],105.3
mercapto,O=S(=O)(NCO)c1cccc(S)c1,O=S(=O)([N]CO)c1cccc(S)c1 + [H],105.2
aminomethyl,NCc1cccc(S(=O)(=O)NCO)c1,NCc1cccc(S(=O)(=O)[N]CO)c1 + [H],105.2
phenyl,O=S(=O)(NCO)c1cccc(-c2ccccc2)c1,O=S(=O)([N]CO)c1cccc(-c2ccccc2)c1 + [H],105.2
amino,Nc1cccc(S(=O)(=O)NCO)c1,Nc1cccc(S(=O)(=O)[N]CO)c1 + [H],105.2
H,O=S(=O)(NCO)c1ccccc1,O=S(=O)([N]CO)c1ccccc1 + [H],105.2
isopropyl,CC(C)c1cccc(S(=O)(=O)NCO)c1,CC(C)c1cccc(S(=O)(=O)[N]CO)c1 + [H],105.2
carbamoyl,NC(=O)c1cccc(S(=O)(=O)NCO)c1,NC(=O)c1cccc(S(=O)(=O)[N]CO)c1 + [H],105.3
vinyl,C=Cc1cccc(S(=O)(=O)NCO)c1,C=Cc1cccc(S(=O)(=O)[N]CO)c1 + [H],106.7
tert-butyl,CC(C)(C)c1cccc(S(=O)(=O)NCO)c1,CC(C)(C)c1cccc(S(=O)(=O)[N]CO)c1 + [H],105.1
trifluoromethyl,O=S(=O)(NCO)c1cccc(C(F)(F)F)c1,O=S(=O)([N]CO)c1cccc(C(F)(F)F)c1 + [H],105.4

Proton affinity:

substituent,molecule,product,proton affinity (kcal/mol)
methoxy,CCOC(=O)NCOC,CC[OH+]C(=O)NCOC,191.8
fluoro,CCOC(=O)NCF,CC[OH+]C(=O)NCF,179.1
methyl,CCNC(=O)OCC,CCNC(=O)[OH+]CC,184.8
hydroxymethyl,CCOC(=O)NCCO,CC[OH+]C(=O)NCCO,198.7
isopropyl,CCOC(=O)NCC(C)C,CC[OH+]C(=O)NCC(C)C,185.8
ethynyl,C#CCNC(=O)OCC,C#CCNC(=O)[OH+]CC,181.5
methylthio,CCOC(=O)NCSC,CC[OH+]C(=O)NCSC,190.3
cyano,CCOC(=O)NCC#N,CC[OH+]C(=O)NCC#N,173.0
vinyl,C=CCNC(=O)OCC,C=CCNC(=O)[OH+]CC,184.4
ethyl,CCCNC(=O)OCC,CCCNC(=O)[OH+]CC,185.5
benzyl,CCOC(=O)NCCc1ccccc1,CC[OH+]C(=O)NCCc1ccccc1,195.1
H,CCOC(=O)NC,CC[OH+]C(=O)NC,183.3
trifluoromethyl,CCOC(=O)NCC(F)(F)F,CC[OH+]C(=O)NCC(F)(F)F,176.2
chloro,CCOC(=O)NCCl,CC[OH+]C(=O)NCCl,176.2
tert-butyl,CCOC(=O)NCC(C)(C)C,CC[OH+]C(=O)NCC(C)(C)C,186.4
cyclopropyl,CCOC(=O)NCC1CC1,CC[OH+]C(=O)NCC1CC1,186.4
formyl,CCOC(=O)NCC=O,CC[OH+]C(=O)NCC=O,191.0
mercapto,CCOC(=O)NCS,CC[OH+]C(=O)NCS,179.5
phenyl,CCOC(=O)NCc1ccccc1,CC[OH+]C(=O)NCc1ccccc1,191.5
bromo,CCOC(=O)NCBr,CC[OH+]C(=O)NCBr,175.8
hydroxy,CCOC(=O)NCO,CC[OH+]C(=O)NCO,187.0